# Calculated vibrations of Nc1ccc(/N=C\C=C/Cc2ccccc2)cc1, C16H16N2 (gas phase, harmonic)

Harmonic vibrations (cm^-1): 15, 20, 25, 47, 59, 128, 151, 176, 214, 258, 281, 310, 342, 384, 398, 410, 418, 437, 479, 498, 538, 553, 614, 628, 646, 652, 681, 710, 734, 755, 768, 774, 825, 843, 850, 859, 860, 923, 938, 944, 961, 967, 988, 1001, 1006, 1016, 1019, 1031, 1050, 1092, 1098, 1129, 1141, 1173, 1186, 1200, 1215, 1221, 1226, 1271, 1300, 1307, 1314, 1337, 1350, 1365, 1393, 1452, 1467, 1485, 1494, 1533, 1546, 1628, 1633, 1640, 1653, 1655, 1671, 1684, 3047, 3095, 3130, 3150, 3170, 3171, 3172, 3173, 3186, 3188, 3192, 3196, 3200, 3208, 3562, 3663
Zero-point energy: 176.6 kcal/mol
Entropy at 298.15 K (vibrations below 60 cm^-1 counted as 60): 533.2 J/(mol K)
Rotational constants (GHz): 1.355, 0.133, 0.130